Bond dissociation enthalpies of C[Si](C)(C)CC(=O)c1ccc(N)cc1, computed (gas phase, 298.15 K, machine-learned potential, ±0.03 eV)

bond: radicals formed | bond dissociation enthalpy (eV)
C-C: [CH2][Si](C)(C)C + Nc1ccc([C]=O)cc1 | 3.660
C-Si: C[Si](C)C + [CH2]C(=O)c1ccc(N)cc1 | 3.841
N-H: C[Si](C)(C)CC(=O)c1ccc([NH])cc1 + [H] | 3.982
C-Si: [CH3] + C[Si](C)CC(=O)c1ccc(N)cc1 | 4.008
C-H: C[Si](C)(C)[CH]C(=O)c1ccc(N)cc1 + [H] | 4.115
C-C: C[Si](C)(C)C[C]=O + Nc1cc[c]cc1 | 4.334
C-H: [CH2][Si](C)(C)CC(=O)c1ccc(N)cc1 + [H] | 4.393
C-N: C[Si](C)(C)CC(=O)c1cc[c]cc1 + [NH2] | 4.587
C-H: C[Si](C)(C)CC(=O)c1[c]cc(N)cc1 + [H] | 4.811
C-H: C[Si](C)(C)CC(=O)c1c[c]c(N)cc1 + [H] | 4.904